Effects of one substituent, computed (gas phase, 298.15 K, machine-learned potential, ±2 kJ/mol)

**Bond dissociation enthalpy**

{"substituent": "benzyl", "molecule": "CSCCCCCc1ccccc1", "product": "[CH2]CSC + [CH2]CCc1ccccc1", "bond_dissociation_enthalpy_kj_per_mol": 369}
{"substituent": "aminomethyl", "molecule": "CSCCCCCN", "product": "[CH2]CSC + [CH2]CCN", "bond_dissociation_enthalpy_kj_per_mol": 367}
{"substituent": "diazomethyl", "molecule": "CSCCCCC=[N+]=[N-]", "product": "[CH2]CSC + [CH2]CC=[N+]=[N-]", "bond_dissociation_enthalpy_kj_per_mol": 372}
{"substituent": "methylthio", "molecule": "CSCCCCSC", "product": "[CH2]CSC + [CH2]CSC", "bond_dissociation_enthalpy_kj_per_mol": 369}
{"substituent": "isopropyl", "molecule": "CSCCCCC(C)C", "product": "[CH2]CSC + [CH2]CC(C)C", "bond_dissociation_enthalpy_kj_per_mol": 367}

{"substituent": "chloromethyl", "molecule": "ClCCSCBr", "product": "[S]CCCl + [CH2]Br", "bond_dissociation_enthalpy_kj_per_mol": 303}
{"substituent": "cyano", "molecule": "N#CCSCBr", "product": "N#CC[S] + [CH2]Br", "bond_dissociation_enthalpy_kj_per_mol": 313}
{"substituent": "H", "molecule": "CSCBr", "product": "C[S] + [CH2]Br", "bond_dissociation_enthalpy_kj_per_mol": 303}
{"substituent": "methoxy", "molecule": "COCSCBr", "product": "COC[S] + [CH2]Br", "bond_dissociation_enthalpy_kj_per_mol": 308}
{"substituent": "vinyl", "molecule": "C=CCSCBr", "product": "C=CC[S] + [CH2]Br", "bond_dissociation_enthalpy_kj_per_mol": 315}

**Proton affinity**

{"substituent": "hydroxymethyl", "molecule": "O=C(CCO)Cc1ccccc1", "product": "OCCC(=[OH+])Cc1ccccc1", "proton_affinity_kj_per_mol": 879}
{"substituent": "nitro", "molecule": "O=C(Cc1ccccc1)C[N+](=O)[O-]", "product": "O=[N+]([O-])CC(=[OH+])Cc1ccccc1", "proton_affinity_kj_per_mol": 816}
{"substituent": "fluoro", "molecule": "O=C(CF)Cc1ccccc1", "product": "[OH+]=C(CF)Cc1ccccc1", "proton_affinity_kj_per_mol": 820}
{"substituent": "methoxycarbonyl", "molecule": "COC(=O)CC(=O)Cc1ccccc1", "product": "COC(=O)CC(=[OH+])Cc1ccccc1", "proton_affinity_kj_per_mol": 886}
{"substituent": "cyano", "molecule": "N#CCC(=O)Cc1ccccc1", "product": "N#CCC(=[OH+])Cc1ccccc1", "proton_affinity_kj_per_mol": 800}